Computed tautomeric equilibria (isolated molecules, 298.15 K, machine-learned potential, ±1.7 kJ/mol)

{"tautomer_a": "CC#CC=C(O)CC=O", "tautomer_b": "CC#CCC(=O)C=CO", "delta_h_a_to_b_kj_per_mol": -29.8, "delta_g_a_to_b_kj_per_mol": -25.3, "b_at_equilibrium": ">99"}
{"tautomer_a": "CC#CCC(O)=CC=O", "tautomer_b": "CC#CCC(=O)C=CO", "delta_h_a_to_b_kj_per_mol": -0.4, "delta_g_a_to_b_kj_per_mol": -0.9, "b_at_equilibrium": 59}
{"tautomer_a": "CC#CC=C(O)C=CO", "tautomer_b": "CC#CCC(=O)C=CO", "delta_h_a_to_b_kj_per_mol": -31.6, "delta_g_a_to_b_kj_per_mol": -31.4, "b_at_equilibrium": ">99"}
{"tautomer_a": "CC#CCC(=O)CC=O", "tautomer_b": "CC#CCC(=O)C=CO", "delta_h_a_to_b_kj_per_mol": -17.5, "delta_g_a_to_b_kj_per_mol": -13.0, "b_at_equilibrium": ">99"}
{"tautomer_a": "C=C(O)C=C(N)O", "tautomer_b": "CC(=O)C=C(N)O", "delta_h_a_to_b_kj_per_mol": -101.8, "delta_g_a_to_b_kj_per_mol": -102.6, "b_at_equilibrium": ">99"}
{"tautomer_a": "C=C(O)CC(N)=O", "tautomer_b": "CC(=O)C=C(N)O", "delta_h_a_to_b_kj_per_mol": -29.2, "delta_g_a_to_b_kj_per_mol": -29.6, "b_at_equilibrium": ">99"}
{"tautomer_a": "CC(=O)CC(N)=O", "tautomer_b": "CC(=O)C=C(N)O", "delta_h_a_to_b_kj_per_mol": 15.3, "delta_g_a_to_b_kj_per_mol": 17.8, "b_at_equilibrium": "<1"}
{"tautomer_a": "CC(O)=CC(=N)O", "tautomer_b": "CC(=O)C=C(N)O", "delta_h_a_to_b_kj_per_mol": -38.6, "delta_g_a_to_b_kj_per_mol": -41.7, "b_at_equilibrium": ">99"}
{"tautomer_a": "C=C(O)C=C(O)B(O)O", "tautomer_b": "CC(=O)C=C(O)B(O)O", "delta_h_a_to_b_kj_per_mol": -76.4, "delta_g_a_to_b_kj_per_mol": -77.6, "b_at_equilibrium": ">99"}
{"tautomer_a": "CC(O)=CC(=O)B(O)O", "tautomer_b": "CC(=O)C=C(O)B(O)O", "delta_h_a_to_b_kj_per_mol": -9.3, "delta_g_a_to_b_kj_per_mol": -11.1, "b_at_equilibrium": 99}
{"tautomer_a": "C=C(O)CC(=O)B(O)O", "tautomer_b": "CC(=O)C=C(O)B(O)O", "delta_h_a_to_b_kj_per_mol": -76.2, "delta_g_a_to_b_kj_per_mol": -76.7, "b_at_equilibrium": ">99"}
{"tautomer_a": "CC(=O)CC(=O)B(O)O", "tautomer_b": "CC(=O)C=C(O)B(O)O", "delta_h_a_to_b_kj_per_mol": -27.9, "delta_g_a_to_b_kj_per_mol": -27.4, "b_at_equilibrium": ">99"}
{"tautomer_a": "CC(O)=CC(=O)C#N", "tautomer_b": "CC(=O)C=C(O)C#N", "delta_h_a_to_b_kj_per_mol": 0.7, "delta_g_a_to_b_kj_per_mol": -0.1, "b_at_equilibrium": 51}
{"tautomer_a": "C=C(O)CC(=O)C#N", "tautomer_b": "CC(=O)C=C(O)C#N", "delta_h_a_to_b_kj_per_mol": -66.5, "delta_g_a_to_b_kj_per_mol": -63.9, "b_at_equilibrium": ">99"}
{"tautomer_a": "CC(=O)CC(=O)C#N", "tautomer_b": "CC(=O)C=C(O)C#N", "delta_h_a_to_b_kj_per_mol": -24.0, "delta_g_a_to_b_kj_per_mol": -18.5, "b_at_equilibrium": ">99"}
{"tautomer_a": "C=C(O)C=C(O)C#N", "tautomer_b": "CC(=O)C=C(O)C#N", "delta_h_a_to_b_kj_per_mol": -63.6, "delta_g_a_to_b_kj_per_mol": -64.7, "b_at_equilibrium": ">99"}
{"tautomer_a": "CC(=O)CC(=O)C(C)=O", "tautomer_b": "CC(=O)C=C(O)C(C)=O", "delta_h_a_to_b_kj_per_mol": -15.3, "delta_g_a_to_b_kj_per_mol": -10.9, "b_at_equilibrium": 99}
{"tautomer_a": "C=C(O)C(O)=CC(C)=O", "tautomer_b": "CC(=O)C=C(O)C(C)=O", "delta_h_a_to_b_kj_per_mol": -37.4, "delta_g_a_to_b_kj_per_mol": -39.6, "b_at_equilibrium": ">99"}
{"tautomer_a": "C=C(O)C=C(O)C(C)=O", "tautomer_b": "CC(=O)C=C(O)C(C)=O", "delta_h_a_to_b_kj_per_mol": -52.8, "delta_g_a_to_b_kj_per_mol": -55.5, "b_at_equilibrium": ">99"}
{"tautomer_a": "C=C(O)C=C(O)C(=C)O", "tautomer_b": "CC(=O)C=C(O)C(C)=O", "delta_h_a_to_b_kj_per_mol": -112.6, "delta_g_a_to_b_kj_per_mol": -115.8, "b_at_equilibrium": ">99"}
{"tautomer_a": "C=C(O)CC(=O)C(F)F", "tautomer_b": "CC(=O)C=C(O)C(F)F", "delta_h_a_to_b_kj_per_mol": -64.0, "delta_g_a_to_b_kj_per_mol": -63.5, "b_at_equilibrium": ">99"}
{"tautomer_a": "CC(O)=CC(O)=C(F)F", "tautomer_b": "CC(=O)C=C(O)C(F)F", "delta_h_a_to_b_kj_per_mol": -95.7, "delta_g_a_to_b_kj_per_mol": -94.9, "b_at_equilibrium": ">99"}
{"tautomer_a": "CC(=O)CC(O)=C(F)F", "tautomer_b": "CC(=O)C=C(O)C(F)F", "delta_h_a_to_b_kj_per_mol": -71.9, "delta_g_a_to_b_kj_per_mol": -70.3, "b_at_equilibrium": ">99"}
{"tautomer_a": "C=C(O)CC(O)=C(F)F", "tautomer_b": "CC(=O)C=C(O)C(F)F", "delta_h_a_to_b_kj_per_mol": -124.8, "delta_g_a_to_b_kj_per_mol": -125.3, "b_at_equilibrium": ">99"}